Bond dissociation enthalpies of O=CC(C=Cc1ccco1)B(O)O, calculated (gas phase, 298.15 K, ±0.02 eV):

| bond | radicals formed | bond dissociation enthalpy (eV) |
| --- | --- | --- |
| C-C | formyl radical ([CH]=O) + OB(O)[CH]C=Cc1ccco1 | 2.726 |
| C-C | O=C[CH]B(O)O + [CH]=Cc1ccco1 | 3.992 |
| C-C | [CH]=CC(C=O)B(O)O + [c]1ccco1 | 5.569 |
| C-B | O=C[CH]C=Cc1ccco1 + O[B]O | 3.530 |
| B-O | O=CC([B]O)C=Cc1ccco1 + hydroxyl radical ([OH]) | 6.508 |
| C-H | O=[C]C(C=Cc1ccco1)B(O)O + hydrogen atom ([H]) | 3.968 |
| C-H | O=C[C](C=Cc1ccco1)B(O)O + hydrogen atom ([H]) | 3.115 |
| C-H | O=CC([C]=Cc1ccco1)B(O)O + hydrogen atom ([H]) | 4.716 |
| C-H | O=CC(C=[C]c1ccco1)B(O)O + hydrogen atom ([H]) | 4.551 |
| C-H | O=CC(C=Cc1[c]cco1)B(O)O + hydrogen atom ([H]) | 5.214 |
| C-H | O=CC(C=Cc1c[c]co1)B(O)O + hydrogen atom ([H]) | 5.211 |
| C-H | O=CC(C=Cc1cc[c]o1)B(O)O + hydrogen atom ([H]) | 5.225 |
| O-H | [O]B(O)C(C=O)C=Cc1ccco1 + hydrogen atom ([H]) | 5.032 |